Bond dissociation enthalpy by substituent, calculated (isolated molecules, 298.15 K, ±2 kJ/mol)

substituent	molecule	product	bond dissociation enthalpy (kJ/mol)
ethyl	CCC=C=CCc1cccs1	CCC=C=C[CH]c1cccs1 + [H]	321.7
acetoxy	CC(=O)OC=C=CCc1cccs1	CC(=O)OC=C=C[CH]c1cccs1 + [H]	325.1
carboxy	O=C(O)C=C=CCc1cccs1	O=C(O)C=C=C[CH]c1cccs1 + [H]	329.1
phenyl	C(=CCc1cccs1)=Cc1ccccc1	C(=C[CH]c1cccs1)=Cc1ccccc1 + [H]	327.1
acetamido	CC(=O)NC=C=CCc1cccs1	CC(=O)NC=C=C[CH]c1cccs1 + [H]	321.7
H	C=C=CCc1cccs1	C=C=C[CH]c1cccs1 + [H]	321.4